Calculated positions (Å), relaxed molecules. Atoms in the order of the SMILES, hydrogens last

CC(C)[C@H](C#N)CC(N)=O

Double bond: C8=O10
Triple bond: C5#N6

C4 [C@H]: H18, C5, C7 anticlockwise seen from C2

atom x y z
C1 -2.148 -0.471 0.910
C2 -0.939 -0.388 -0.012
C3 -0.846 -1.630 -0.892
C4 0.353 -0.211 0.808
C5 0.270 0.985 1.654
N6 0.250 1.963 2.274
C7 1.639 -0.143 -0.040
C8 1.550 0.858 -1.179
N9 1.607 2.166 -0.821
O10 1.439 0.500 -2.337
H11 -2.077 -1.348 1.556
H12 -3.062 -0.562 0.326
H13 -2.240 0.411 1.543
H14 -1.045 0.489 -0.656
H15 -1.796 -1.793 -1.398
H16 -0.074 -1.532 -1.652
H17 -0.637 -2.514 -0.284
H18 0.446 -1.066 1.484
H19 2.484 0.098 0.605
H20 1.817 -1.114 -0.492
H21 1.453 2.849 -1.541
H22 1.554 2.455 0.139

CBCC(C)=O

Double bond: C4=O6

atom x y z
C1 2.427 0.630 -0.347
B2 0.945 0.515 0.110
C3 0.044 -0.697 -0.322
C4 -1.410 -0.340 -0.479
C5 -2.227 -0.227 0.782
O6 -1.891 -0.135 -1.574
H7 3.074 1.143 0.363
H8 2.392 1.273 -1.239
H9 2.880 -0.309 -0.659
H10 0.467 1.370 0.795
H11 0.158 -1.406 0.511
H12 0.407 -1.181 -1.228
H13 -1.707 0.377 1.524
H14 -3.197 0.206 0.557
H15 -2.363 -1.222 1.207

C[Si](C)(C)Cc1cccc([C@H]2CO2)c1

Aromatic bonds: C6:C7, C6:C14, C7:C8, C8:C9, C9:C10, C10:C14

atom x y z
C1 -2.746 -2.840 0.343
Si2 -1.153 -1.883 0.136
C3 0.298 -2.940 0.649
C4 -0.948 -1.355 -1.644
C5 -1.231 -0.354 1.240
C6 -0.014 0.511 1.107
C7 1.100 0.321 1.930
C8 2.238 1.103 1.777
C9 2.288 2.083 0.794
C10 1.193 2.275 -0.045
C11 1.262 3.290 -1.127
C12 0.887 2.958 -2.505
O13 0.023 3.737 -1.679
C14 0.052 1.496 0.122
H15 -2.874 -3.166 1.376
H16 -2.759 -3.727 -0.290
H17 -3.609 -2.228 0.078
H18 0.189 -3.288 1.678
H19 0.384 -3.820 0.009
H20 1.233 -2.383 0.580
H21 -0.957 -2.223 -2.305
H22 -1.753 -0.688 -1.958
H23 -0.002 -0.831 -1.789
H24 -2.127 0.212 0.973
H25 -1.356 -0.682 2.275
H26 1.066 -0.437 2.703
H27 3.084 0.954 2.433
H28 3.171 2.699 0.680
H29 1.990 4.080 -0.982
H30 0.536 1.953 -2.711
H31 1.339 3.492 -3.332
H32 -0.804 1.680 -0.517

C=CC[C@H]1COC(=O)[C@H]1C(C)=O

Double bonds: C1=C2, C7=O8, C10=O12

atom x y z
C1 -1.217 2.076 -1.513
C2 -0.298 2.192 -0.555
C3 -0.411 1.552 0.794
C4 0.678 0.504 1.007
C5 0.551 -0.275 2.312
O6 1.283 -1.499 2.102
C7 1.415 -1.752 0.785
O8 1.946 -2.735 0.357
C9 0.774 -0.623 -0.022
C10 -0.551 -1.174 -0.542
C11 -0.497 -1.807 -1.900
O12 -1.555 -1.139 0.136
H13 -2.127 1.513 -1.346
H14 -1.087 2.545 -2.478
H15 0.607 2.759 -0.754
H16 -0.307 2.311 1.573
H17 -1.392 1.094 0.903
H18 1.650 1.005 1.006
H19 -0.486 -0.525 2.527
H20 1.002 0.227 3.165
H21 1.422 -0.394 -0.865
H22 -1.449 -2.273 -2.135
H23 -0.259 -1.043 -2.641
H24 0.306 -2.545 -1.917

OB(O)/C=C\CCl

Double bond: C4=C5

C4=C5 Z: B2 and C6 on the same side

atom x y z
O1 0.507 -2.616 -0.384
B2 -0.078 -1.396 -0.240
O3 -1.219 -1.308 0.501
C4 0.600 -0.181 -0.962
C5 0.630 1.085 -0.522
C6 0.058 1.528 0.784
Cl7 -1.682 1.987 0.600
H8 0.010 -3.302 0.068
H9 -1.639 -0.444 0.480
H10 1.090 -0.378 -1.909
H11 1.093 1.862 -1.119
H12 0.553 2.414 1.168
H13 0.076 0.745 1.535

C#CC[C@H](C=C)NC=C

Double bonds: C5=C6, C8=C9
Triple bond: C1#C2

C4 [C@H]: H13, C5, N7 anticlockwise seen from C3

atom x y z
C1 2.472 -2.214 1.407
C2 2.216 -1.215 0.782
C3 1.852 -0.009 0.042
C4 0.371 0.009 -0.364
C5 0.119 1.239 -1.194
C6 -0.647 2.262 -0.827
N7 -0.445 -0.050 0.830
C8 -1.754 -0.508 0.741
C9 -2.501 -0.608 -0.364
H10 2.712 -3.095 1.948
H11 2.054 0.873 0.651
H12 2.465 0.070 -0.855
H13 0.178 -0.874 -0.990
H14 0.633 1.258 -2.149
H15 -1.175 2.248 0.115
H16 -0.766 3.123 -1.469
H17 0.046 -0.448 1.614
H18 -2.176 -0.772 1.703
H19 -2.137 -0.332 -1.342
H20 -3.519 -0.955 -0.279